Enthalpies of isomers, calculated (gas phase, 298.15 K)

C8H12O3S (±0.9 kJ/mol)

isomer	ΔH relative to the lowest isomer listed (kJ/mol)
C=CO[C@@H](/C=C/CC(=O)O)SC	0.0
C=CO[C@@H](/C=C\CC(=O)O)SC	4.2

C15H24 (±1 kJ/mol)

isomer	ΔH relative to the lowest isomer listed (kJ/mol)
C#C[C@@H]1CCC[C@H]2CCCCC[C@H]2CC1	0.0
C#C[C@@H]1CCC[C@@H]2CCCCC[C@@H]2CC1	2.4
C#C[C@@H]1CCC[C@@H]2CCCCC[C@H]2CC1	2.8
C#C[C@@H]1CCC[C@H]2CCCCC[C@@H]2CC1	4.9

C9H15F3 (±0.9 kJ/mol)

isomer	ΔH relative to the lowest isomer listed (kJ/mol)
CC(C)[C@@H]1CCC[C@H]1C(F)(F)F	0.0
CC(C)[C@@H]1CCC[C@@H]1C(F)(F)F	11.4

C9H18BNO3S (±1 kJ/mol)

isomer	ΔH relative to the lowest isomer listed (kJ/mol)
CO[C@@H]1CS[C@@H]2CN[C@@H](B(O)O)CC[C@@H]12	0.0
CO[C@@H]1CS[C@@H]2CN[C@H](B(O)O)CC[C@@H]12	5.4
CO[C@@H]1CS[C@@H]2CN[C@@H](B(O)O)CC[C@H]12	16.0
CO[C@@H]1CS[C@@H]2CN[C@H](B(O)O)CC[C@H]12	20.2

C12H12N2S (±1 kJ/mol)

isomer	ΔH relative to the lowest isomer listed (kJ/mol)
C=C[C@@H](C#N)S/C=C/c1ccc(N)cc1	0.0
C=C[C@@H](C#N)S/C=C\c1ccc(N)cc1	4.9

C13H18O2 (±3 kJ/mol)

isomer	ΔH relative to the lowest isomer listed (kJ/mol)
CC(C)(C)CCc1cccc(C(=O)O)c1	0.0
CC(=O)OCCc1cccc(C(C)C)c1	41.3
COC(=O)c1cccc(CCC(C)C)c1	50.0

C11H14BrN (±1 kJ/mol)

isomer	ΔH relative to the lowest isomer listed (kJ/mol)
Br[C@H]1CC[C@@H](c2ccncc2)CC1	0.0
Br[C@H]1CC[C@H](c2ccncc2)CC1	0.6

C13H13NO3 (±3 kJ/mol)

isomer	ΔH relative to the lowest isomer listed (kJ/mol)
CC(=O)[C@@H]1C(=O)NC(=O)[C@H]1c1ccc(C)cc1	0.0
Nc1ccc(C[C@@H](C(=O)O)c2ccco2)cc1	103.8
N#Cc1ccc([C@@H]2C(=O)OC[C@H]2CCO)cc1	116.4
C=C[C@@H]1C(=O)NC(=O)[C@H]1c1ccc(OC)cc1	119.5
Cc1ccc(N[C@@H](C(=O)O)c2ccco2)cc1	133.1
COC[C@@H]1C(=O)OC[C@@H]1c1ccc(C#N)cc1	156.2
N#C[C@@H]1CC[C@](C=O)(Oc2cccc(O)c2)C1	188.1
CC(=O)CC1=C[C@@H](c2ccc([N+](=O)[O-])cc2)C1	492.1